# Geometry and vibrations of FC(F)(F)C[P@@H]S, C2H4F3PS, computed (isolated molecules, Å, at the energy minimum)

11
FC(F)(F)C[P@@H]S
F 1.991 0.434 -0.673
C 0.709 0.516 -1.052
F 0.396 -0.642 -1.642
F 0.640 1.469 -1.993
C -0.194 0.841 0.106
P -0.271 -0.377 1.500
S -1.168 -2.051 0.583
H 0.150 1.789 0.521
H -1.204 0.987 -0.274
H 1.067 -0.806 1.402
H -2.115 -2.161 1.521

Frequencies (harmonic, cm-1): 41, 94, 160, 209, 250, 356, 365, 499, 530, 539, 626, 708, 780, 803, 864, 911, 984, 1102, 1160, 1271, 1303, 1336, 1451, 2430, 2707, 3070, 3132
Zero-point energy: 39.6 kcal/mol
Entropy at 298.15 K (vibrations below 60 cm^-1 counted as 60): 376.7 J/(mol K)
Rotational constants (GHz): 3.205, 1.078, 0.958